**Conformers, computed (gas phase, atoms numbered as in the SMILES, hydrogens last, machine-learned potential, ±0.004 eV)**

C#C[C@](N)(O)CO

| conformer | shape | relative energy (eV) |
| --- | --- | --- |
| 1 | C2-C3-N4-H9 -72°; C2-C3-O5-H11 -159°; C2-C3-C6-O7 175°; C3-C6-O7-H14 55°; hydrogen bond O5-H···O7 2.20 Å | 0.000 |
| 2 | C2-C3-N4-H9 -171°; C2-C3-O5-H11 -78°; C2-C3-C6-O7 67°; C3-C6-O7-H14 -73°; hydrogen bond O5-H···O7 2.21 Å | 0.006 |
| 3 | C2-C3-N4-H9 -168°; C2-C3-O5-H11 -45°; C2-C3-C6-O7 -61°; C3-C6-O7-H14 -43°; hydrogen bond O7-H···N4 2.30 Å | 0.063 |
| 4 | C2-C3-N4-H9 -167°; C2-C3-O5-H11 -74°; C2-C3-C6-O7 70°; C3-C6-O7-H14 -176°; hydrogen bond O5-H···O7 2.16 Å | 0.090 |
| 5 | C2-C3-N4-H9 176°; C2-C3-O5-H11 -164°; C2-C3-C6-O7 176°; C3-C6-O7-H14 -175°; hydrogen bond O5-H···O7 2.21 Å | 0.092 |

Cc1cnc(S(C)(=O)=O)c(Cl)c1O

| conformer | shape | relative energy (eV) |
| --- | --- | --- |
| 1 | N4-C5-S6-C7 0°; C10-C12-O13-H21 0° | 0.000 |
| 2 | N4-C5-S6-C7 106°; C10-C12-O13-H21 0° | 0.144 |
| 3 | N4-C5-S6-C7 0°; C10-C12-O13-H21 180° | 0.196 |
| 4 | N4-C5-S6-C7 -111°; C10-C12-O13-H21 179° | 0.317 |

NC(N)c1ccccc1

| conformer | shape | relative energy (eV) |
| --- | --- | --- |
| 1 | H10-N1-C2-N3 62°; N1-C2-N3-H13 58°; N1-C2-C4-C5 -100° | 0.000 |
| 2 | H10-N1-C2-N3 -61°; N1-C2-N3-H13 -55°; N1-C2-C4-C5 -156° | 0.021 |
| 3 | H10-N1-C2-N3 -61°; N1-C2-N3-H13 64°; N1-C2-C4-C5 -92° | 0.050 |
| 4 | H10-N1-C2-N3 -44°; N1-C2-N3-H13 168°; N1-C2-C4-C5 138° | 0.053 |
| 5 | H10-N1-C2-N3 177°; N1-C2-N3-H13 66°; N1-C2-C4-C5 -122° | 0.137 |

Cc1cccc(C(=O)NCCN)c1

| conformer | shape | relative energy (eV) |
| --- | --- | --- |
| 1 | C5-C6-C7-O8 -158°; C6-C7-N9-C10 176°; C7-N9-C10-C11 167°; N9-C10-C11-N12 56°; C10-C11-N12-H25 -171° | 0.000 |
| 2 | C5-C6-C7-O8 21°; C6-C7-N9-C10 176°; C7-N9-C10-C11 166°; N9-C10-C11-N12 56°; C10-C11-N12-H25 -171° | 0.006 |
| 3 | C5-C6-C7-O8 -158°; C6-C7-N9-C10 176°; C7-N9-C10-C11 -134°; N9-C10-C11-N12 -56°; C10-C11-N12-H25 -73° | 0.009 |
| 4 | C5-C6-C7-O8 -21°; C6-C7-N9-C10 -175°; C7-N9-C10-C11 133°; N9-C10-C11-N12 56°; C10-C11-N12-H25 -169° | 0.015 |
| 5 | C5-C6-C7-O8 158°; C6-C7-N9-C10 -179°; C7-N9-C10-C11 -82°; N9-C10-C11-N12 -60°; C10-C11-N12-H25 -172° | 0.047 |

C(#Cc1cccs1)Cc1ccco1

| conformer | shape | relative energy (eV) |
| --- | --- | --- |
| 1 | C1-C8-C9-C10 -113° | 0.000 |
| 2 | C1-C8-C9-C10 -106° | 0.002 |
| 3 | C1-C8-C9-C10 62° | 0.038 |

O=C(Nc1ccncc1)[C@H](C(=O)C1CCCC1)c1ccccc1

| conformer | shape | relative energy (eV) |
| --- | --- | --- |
| 1 | O1-C2-N3-C4 0°; C2-N3-C4-C5 174°; O1-C2-C10-C11 -151°; C2-C10-C11-O12 -32°; C10-C11-C13-C14 167°; hydrogen bond N3-H···O12 1.87 Å | 0.000 |
| 2 | O1-C2-N3-C4 0°; C2-N3-C4-C5 176°; O1-C2-C10-C11 -150°; C2-C10-C11-O12 -35°; C10-C11-C13-C14 161°; hydrogen bond N3-H···O12 1.89 Å | 0.015 |
| 3 | O1-C2-N3-C4 -2°; C2-N3-C4-C5 -3°; O1-C2-C10-C11 -143°; C2-C10-C11-O12 -46°; C10-C11-C13-C14 64°; hydrogen bond N3-H···O12 1.93 Å | 0.023 |
| 4 | O1-C2-N3-C4 -1°; C2-N3-C4-C5 179°; O1-C2-C10-C11 -141°; C2-C10-C11-O12 -50°; C10-C11-C13-C14 -176°; hydrogen bond N3-H···O12 1.94 Å | 0.024 |
| 5 | O1-C2-N3-C4 0°; C2-N3-C4-C5 -7°; O1-C2-C10-C11 -143°; C2-C10-C11-O12 -46°; C10-C11-C13-C14 -63°; hydrogen bond N3-H···O12 1.92 Å | 0.027 |